Molecules relaxed and distorted: computed positions (Å); atoms in the order of the SMILES, hydrogens last

C=C/C=C(\C(=O)[C@@H]1CO1)c1ccc(C#N)cc1:

Relaxed:
atom x y z
C1 3.011 2.604 1.784
C2 1.764 2.131 1.661
C3 1.363 1.303 0.540
C4 0.141 0.766 0.351
C5 -0.958 1.024 1.339
O6 -1.380 2.133 1.589
C7 -1.503 -0.157 2.081
C8 -0.557 -1.011 2.815
O9 -1.158 -1.453 1.606
C10 -0.194 -0.076 -0.811
C11 0.758 -0.903 -1.415
C12 0.432 -1.669 -2.521
C13 -0.865 -1.626 -3.038
C14 -1.209 -2.424 -4.178
N15 -1.487 -3.069 -5.100
C16 -1.828 -0.813 -2.440
C17 -1.490 -0.046 -1.336
H18 3.298 3.224 2.619
H19 3.769 2.383 1.043
H20 1.018 2.381 2.405
H21 2.128 1.108 -0.204
H22 -2.510 -0.036 2.461
H23 0.503 -0.801 2.746
H24 -0.900 -1.506 3.715
H25 1.753 -0.967 -0.999
H26 1.168 -2.312 -2.980
H27 -2.829 -0.782 -2.844
H28 -2.238 0.594 -0.886

76.1 kcal/mol higher:
atom x y z
C1 3.011 2.604 1.784
C2 1.764 2.131 1.661
C3 1.363 1.303 0.540
C4 0.141 0.766 0.351
C5 -0.958 1.024 1.339
O6 -1.380 2.133 1.589
C7 -1.503 -0.157 2.081
C8 -0.557 -1.011 2.815
O9 -1.158 -1.453 1.606
C10 -0.194 -0.076 -0.811
C11 0.758 -0.903 -1.415
C12 0.432 -1.669 -2.521
C13 -0.865 -1.626 -3.038
C14 -1.209 -2.424 -4.178
N15 -1.571 -3.262 -5.376
C16 -1.828 -0.813 -2.440
C17 -1.490 -0.046 -1.336
H18 3.298 3.224 2.619
H19 3.769 2.383 1.043
H20 1.018 2.381 2.405
H21 2.128 1.108 -0.204
H22 -2.510 -0.036 2.461
H23 0.503 -0.801 2.746
H24 -0.900 -1.506 3.715
H25 1.753 -0.967 -0.999
H26 1.168 -2.312 -2.980
H27 -2.829 -0.782 -2.844
H28 -2.238 0.594 -0.886

CS(=O)(=O)/C=C\[C@@H]1C[C@H]1CC(=O)O:

Relaxed:
atom x y z
C1 0.789 -1.506 2.377
S2 2.175 -0.745 1.593
O3 3.282 -0.785 2.503
O4 2.305 -1.323 0.285
C5 1.682 0.935 1.469
C6 1.000 1.478 0.454
C7 0.524 0.838 -0.775
C8 0.232 1.721 -1.970
C9 -0.899 1.124 -1.200
C10 -1.689 -0.005 -1.793
C11 -2.208 -0.961 -0.753
O12 -1.986 -0.911 0.429
O13 -2.975 -1.918 -1.308
H14 -0.086 -1.392 1.742
H15 0.637 -1.040 3.347
H16 1.055 -2.555 2.499
H17 1.970 1.518 2.333
H18 0.750 2.531 0.555
H19 0.893 -0.154 -0.977
H20 0.418 2.778 -1.862
H21 0.456 1.313 -2.945
H22 -1.456 1.790 -0.554
H23 -2.539 0.355 -2.374
H24 -1.074 -0.584 -2.485
H25 -3.257 -2.497 -0.589

118.3 kcal/mol higher:
atom x y z
C1 0.742 -1.596 2.304
S2 2.257 -0.802 1.562
O3 3.286 -0.824 2.476
O4 2.413 -1.439 0.249
C5 1.688 1.051 1.495
C6 1.111 1.477 0.409
C7 0.534 0.827 -0.917
C8 0.250 1.757 -1.995
C9 -0.813 1.011 -1.223
C10 -1.639 -0.067 -1.842
C11 -2.171 -0.834 -0.665
O12 -2.041 -0.892 0.437
O13 -2.943 -1.899 -1.327
H14 -0.096 -1.271 1.736
H15 0.695 -1.310 3.490
H16 1.130 -2.475 2.531
H17 1.922 1.386 2.335
H18 0.796 2.360 0.572
H19 0.886 -0.187 -1.093
H20 0.379 2.908 -1.816
H21 0.306 1.220 -2.973
H22 -1.558 1.763 -0.526
H23 -2.488 0.416 -2.444
H24 -1.132 -0.738 -2.445
H25 -3.223 -2.546 -0.499